Electron affinities of radicals (calculated, gas phase, 298.15 K, ±0.5 kcal/mol)

radical           anion              electron affinity (kcal/mol)
C=C[C](C=O)C(F)F  C=C[C-](C=O)C(F)F  57.4